**Vibrations, calculated (gas phase, harmonic)**

**CC#C/C(C)=C\P(C)C, C8H13P**

Frequencies (harmonic, cm-1): 6, 39, 58, 119, 142, 161, 182, 196, 205, 240, 264, 297, 323, 345, 376, 563, 582, 636, 684, 726, 797, 812, 830, 894, 926, 968, 1015, 1052, 1058, 1060, 1065, 1190, 1310, 1326, 1355, 1413, 1419, 1467, 1469, 1478, 1483, 1484, 1490, 1491, 1494, 1632, 2292, 3026, 3029, 3038, 3046, 3105, 3114, 3117, 3119, 3123, 3126, 3129, 3132, 3133
Zero-point energy: 115.3 kcal/mol
Entropy at 298.15 K (vibrations below 60 cm^-1 counted as 60): 465.9 J/(mol K)
Rotational constants (GHz): 1.744, 0.854, 0.631

**CC#C/C(C)=C\c1cccs1, C10H10S**

Frequencies (harmonic, cm-1): 6, 27, 66, 108, 149, 165, 178, 256, 301, 306, 348, 358, 497, 548, 567, 609, 612, 666, 706, 761, 821, 843, 874, 875, 920, 998, 1052, 1057, 1063, 1066, 1070, 1095, 1163, 1231, 1284, 1393, 1408, 1415, 1421, 1464, 1483, 1489, 1491, 1503, 1559, 1658, 2286, 3037, 3045, 3103, 3118, 3122, 3131, 3154, 3216, 3249, 3256
Zero-point energy: 103.9 kcal/mol
Entropy at 298.15 K (vibrations below 60 cm^-1 counted as 60): 452.5 J/(mol K)
Rotational constants (GHz): 1.527, 0.582, 0.424